# Conformers of CO[C@@H]1CC[C@@H](C[C@@H](S)Cc2cccc3c2NCN3)[C@H]1C, calculated (isolated molecules, atoms numbered as in the SMILES, hydrogens last, ±0.1 kcal/mol)

conformer,shape,ΔE (kcal/mol)
1,C1-O2-C3-C4 -167°; C5-C6-C7-C8 -61°; C6-C7-C8-S9 171°; C7-C8-S9-H34 59°; C7-C8-C10-C11 -63°,0.00
2,C1-O2-C3-C4 -176°; C5-C6-C7-C8 176°; C6-C7-C8-S9 63°; C7-C8-S9-H34 180°; C7-C8-C10-C11 63°,0.63
3,C1-O2-C3-C4 -170°; C5-C6-C7-C8 178°; C6-C7-C8-S9 59°; C7-C8-S9-H34 39°; C7-C8-C10-C11 168°,1.22
4,C1-O2-C3-C4 -76°; C5-C6-C7-C8 -158°; C6-C7-C8-S9 66°; C7-C8-S9-H34 -93°; C7-C8-C10-C11 -65°,3.72